# Computed geometry and vibrations of CC(C)[C@@]12CCC[C@]1(CO)[C@H](S)COC2, C12H22O2S (gas phase, Å, at the energy minimum)

37
CC(C)[C@@]12CCC[C@]1(CO)[C@H](S)COC2
C -0.573 0.248 0.284
H 1.508 -1.842 1.836
H -2.635 -0.266 0.783
H -2.424 0.284 -0.861
H 0.659 3.554 0.009
H 1.587 2.140 -0.446
H 1.124 2.375 1.239
S 3.001 -1.837 -0.678
H -2.611 2.073 0.613
H -0.771 1.862 -1.095
H -0.680 -1.059 2.005
C -0.350 -0.038 1.773
C -1.967 -0.321 -0.078
O 0.992 0.123 2.193
H -2.103 -1.877 -1.589
C -1.630 2.531 0.722
H 1.029 0.718 -2.098
C 0.407 -0.662 -0.550
C 0.423 -0.191 -2.017
H 0.082 -2.691 -1.275
H -0.590 0.065 -2.326
H -1.404 2.605 1.786
C -1.766 -1.771 -0.559
C -0.261 -2.044 -0.471
C 0.792 2.490 0.210
O 0.858 -1.161 -2.950
H -2.336 -2.483 0.036
H -1.693 3.548 0.337
H 2.831 -0.675 1.955
H -0.945 0.639 2.381
C 1.824 -0.652 0.056
C 1.826 -0.826 1.569
H -0.016 -2.531 0.474
H 1.735 -1.453 -2.679
H 2.295 0.306 -0.163
C -0.535 1.769 -0.031
H 2.314 -2.951 -0.396

Harmonic vibrations (cm^-1): 68, 83, 92, 141, 171, 184, 216, 236, 248, 251, 272, 276, 278, 302, 328, 347, 361, 376, 411, 422, 469, 496, 510, 542, 564, 592, 693, 715, 770, 789, 828, 865, 887, 905, 926, 934, 947, 968, 976, 990, 1017, 1034, 1050, 1060, 1082, 1099, 1105, 1127, 1132, 1160, 1187, 1189, 1196, 1216, 1240, 1264, 1267, 1283, 1294, 1303, 1322, 1334, 1347, 1352, 1360, 1363, 1373, 1391, 1392, 1408, 1417, 1427, 1451, 1492, 1495, 1499, 1500, 1503, 1511, 1515, 1522, 1526, 1530, 2699, 2987, 2988, 3012, 3030, 3039, 3042, 3043, 3060, 3065, 3081, 3087, 3092, 3104, 3108, 3111, 3116, 3118, 3125, 3126, 3136, 3754
Zero-point energy: 865.4 kJ/mol
Entropy at 298.15 K (vibrations below 60 cm^-1 counted as 60): 504.4 J/(mol K)
Rotational constants (GHz): 0.733, 0.485, 0.423